# Computed isomers (gas phase, 298.15 K, ±0.011 eV)

## C5H7N3O3S

isomer	relative enthalpy (eV)
N#C/C(=N/O)NS(=O)(=O)C1CC1	0.000
N#C/C(=N\O)NS(=O)(=O)C1CC1	0.131

## C12H23NO2Si

isomer	relative enthalpy (eV)
C[Si](C)(C)[C@]12CC[C@@H](C(N)=O)CO[C@H]1CC2	0.000
C[Si](C)(C)[C@]12CC[C@H](C(N)=O)CO[C@H]1CC2	0.023
C[Si](C)(C)[C@]12CC[C@@H](C(N)=O)CO[C@@H]1CC2	0.224
C[Si](C)(C)[C@]12CC[C@H](C(N)=O)CO[C@@H]1CC2	0.280

## C8H8N6O2

isomer	relative enthalpy (eV)
O=C(C/C(=N/O)c1c[nH]nn1)c1ncc[nH]1	0.000
O=C(C/C(=N\O)c1c[nH]nn1)c1ncc[nH]1	0.057

## C3H6BrNO4

isomer	relative enthalpy (eV)
O=[N+]([O-])C[C@H](O)[C@H](O)Br	0.000
CO[C@](O)(Br)C[N+](=O)[O-]	0.187
O=[N+]([O-])COCOCBr	0.786